# Isomers, computed (gas phase, 298.15 K, ±1 kJ/mol)

## C8H17N

isomer                  ΔH relative to the lowest isomer listed (kJ/mol)
CC[C@H]1CC[C@H](N)CC1   0
CC[C@H]1CC[C@@H](N)CC1  7

## C8H6ClF2NO

isomer                            ΔH relative to the lowest isomer listed (kJ/mol)
O[C@@H]1c2nccc(Cl)c2[C@H]1C(F)F   0
O[C@@H]1c2nccc(Cl)c2[C@@H]1C(F)F  0

## C9H9NO2

isomer                     ΔH relative to the lowest isomer listed (kJ/mol)
C=C/C=C(\CC#N)C(=O)C(C)=O  0
C=C/C=C(/CC#N)C(=O)C(C)=O  7

## C6H10BN7O2S2

isomer                                   ΔH relative to the lowest isomer listed (kJ/mol)
OB(O)[C@@]12NCN[C@]1(/N=N/c1nnsn1)CCS2   0
OB(O)[C@@]12NCN[C@]1(/N=N\c1nnsn1)CCS2   38
OB(O)[C@@]12NCN[C@@]1(/N=N/c1nnsn1)CCS2  58
OB(O)[C@@]12NCN[C@@]1(/N=N\c1nnsn1)CCS2  94

## C14H17BrN2O3

isomer                                                     ΔH relative to the lowest isomer listed (kJ/mol)
CC(=O)Nc1ccc(C[C@@]2(C)C[C@@H]([N+](=O)[O-])[C@@H]2Br)cc1  0
CC(=O)Nc1ccc(C[C@@]2(C)C[C@H]([N+](=O)[O-])[C@H]2Br)cc1    5
CC(=O)Nc1ccc(C[C@@]2(C)C[C@H]([N+](=O)[O-])[C@@H]2Br)cc1   15
CC(=O)Nc1ccc(C[C@@]2(C)C[C@@H]([N+](=O)[O-])[C@H]2Br)cc1   17

## C7H11NO

isomer                 ΔH relative to the lowest isomer listed (kJ/mol)
C#CC[C@@H]1C[N@@]1CCO  0
C#CC[C@@H]1C[N@]1CCO   16

## C11H19N3O3

isomer                                   ΔH relative to the lowest isomer listed (kJ/mol)
COC(=O)CO[C@@]12NCN[C@@]13CCC[C@H]3CN2   0
COC(=O)CO[C@@]12NCN[C@@]13CCC[C@@H]3CN2  39
COC(=O)CO[C@@]12NCN[C@]13CCC[C@@H]3CN2   66

## C11H8N2O4

isomer                                          ΔH relative to the lowest isomer listed (kJ/mol)
N#C[C@@H]1C(=O)OC[C@H]1c1ccc([N+](=O)[O-])cc1   0
N#C[C@@H]1C(=O)OC[C@@H]1c1ccc([N+](=O)[O-])cc1  2